**Computed proton affinities (isolated molecules, 298.15 K, ±0.018 eV)**

C=C=CO:

ion formed   atom  proton affinity (eV)
C=C=C[OH2+]  O     7.653

C=CCCNC(C)=O:

ion formed        atom  proton affinity (eV)
C=CCCNC(C)=[OH+]  O     9.368